## Proton affinities (computed, gas phase, 298.15 K, machine-learned potential, ±2 kJ/mol)

### COc1c(O)cccc1OC(C)=O

ion formed	atom	proton affinity (kJ/mol)
COc1c(O)cccc1OC(C)=[OH+]	O	867
COc1c(O)cccc1[OH+]C(C)=O	O	775
COc1c([OH2+])cccc1OC(C)=O	O	772

### COc1c(S)cccc1C1CC1

ion formed	atom	proton affinity (kJ/mol)
C[OH+]c1c(S)cccc1C1CC1	O	821
COc1c([SH2+])cccc1C1CC1	S	815